**Geometry and vibrations (calculated, isolated molecules, Å, at the energy minimum)**

O=C(NCF)c1cccc(Cl)c1, C8H7ClFNO

19
O=C(NCF)c1cccc(Cl)c1
O 0.0277 0.2061 2.3800
C 0.3940 -0.1188 1.2695
N 1.5653 -0.8007 1.0512
C 2.5051 -1.0081 2.0880
F 3.4738 -0.0139 2.0836
C -0.4272 0.1689 0.0524
C -1.8009 0.3246 0.2251
C -2.6094 0.6043 -0.8674
C -2.0571 0.7464 -2.1364
C -0.6855 0.6053 -2.2929
Cl 0.0198 0.8010 -3.8604
C 0.1379 0.3165 -1.2129
H 1.8028 -1.0781 0.1174
H 1.9892 -0.9655 3.0412
H 3.0222 -1.9526 1.9453
H -2.2121 0.2271 1.2188
H -3.6757 0.7166 -0.7366
H -2.6748 0.9685 -2.9936
H 1.2048 0.2522 -1.3722

Vibrational wavenumbers, cm⁻¹: 37, 53, 89, 116, 166, 199, 278, 324, 341, 390, 421, 454, 490, 533, 580, 665, 689, 741, 764, 823, 860, 903, 942, 1005, 1015, 1023, 1060, 1103, 1124, 1153, 1182, 1197, 1284, 1309, 1324, 1337, 1439, 1448, 1509, 1509, 1557, 1621, 1645, 1760, 3101, 3176, 3198, 3199, 3215, 3221, 3666
Zero-point energy: 3.796 eV
Entropy at 298.15 K (vibrations below 60 cm^-1 counted as 60): 438.5 J/(mol K)
Rotational constants (GHz): 1.388, 0.422, 0.332

O=C(NCO)c1cccc(C2CC2)c1, C11H13NO2

27
O=C(NCO)c1cccc(C2CC2)c1
O 1.3431 0.4299 3.0344
C 0.8539 0.7582 1.9619
N 0.3180 1.9998 1.7847
C 0.4436 2.9467 2.8696
O 1.7728 3.2922 3.1546
C 0.8066 -0.1705 0.7953
C 1.6798 -1.2558 0.7952
C 1.6688 -2.1484 -0.2676
C 0.7809 -1.9668 -1.3229
C -0.1081 -0.8920 -1.3319
C -1.0515 -0.6970 -2.4699
C -2.5139 -0.4738 -2.2085
C -2.0460 -1.7716 -2.8089
C -0.0844 0.0025 -0.2639
H 0.2470 2.3521 0.8468
H -0.0384 2.5096 3.7429
H -0.0706 3.8590 2.5842
H 2.1803 2.4915 3.5015
H 2.3491 -1.3833 1.6335
H 2.3469 -2.9899 -0.2725
H 0.7642 -2.6691 -2.1460
H -0.6374 -0.1595 -3.3137
H -3.0447 0.2183 -2.8436
H -2.8406 -0.4955 -1.1794
H -2.2600 -1.9583 -3.8497
H -2.0603 -2.6438 -2.1725
H -0.7993 0.8154 -0.2535

Vibrational wavenumbers, cm⁻¹: 16, 42, 66, 96, 126, 135, 174, 212, 289, 308, 339, 411, 432, 459, 488, 508, 524, 565, 607, 677, 708, 768, 771, 804, 829, 836, 859, 922, 936, 953, 954, 1008, 1015, 1018, 1056, 1081, 1083, 1089, 1090, 1109, 1132, 1148, 1182, 1205, 1209, 1246, 1272, 1302, 1330, 1342, 1406, 1411, 1447, 1457, 1474, 1505, 1511, 1520, 1543, 1633, 1652, 1722, 3074, 3145, 3147, 3147, 3151, 3177, 3179, 3197, 3214, 3232, 3245, 3644, 3788
Zero-point energy: 6.097 eV
Entropy at 298.15 K (vibrations below 60 cm^-1 counted as 60): 476.0 J/(mol K)
Rotational constants (GHz): 1.364, 0.353, 0.294

O=C(NCO)c1cccc(O)c1, C8H9NO3

21
O=C(NCO)c1cccc(O)c1
O 0.2853 -1.0836 1.8585
C -0.3286 -0.3506 1.0941
N -1.6131 0.0202 1.3537
C -2.2604 -0.5584 2.5096
O -2.4301 -1.9472 2.4139
C 0.2902 0.1829 -0.1552
C -0.2095 1.2926 -0.8326
C 0.4313 1.7343 -1.9865
C 1.5560 1.0804 -2.4664
C 2.0534 -0.0243 -1.7789
O 3.1638 -0.6254 -2.2870
C 1.4274 -0.4710 -0.6244
H -2.1820 0.3217 0.5830
H -1.6614 -0.3010 3.3818
H -3.2489 -0.1194 2.5993
H -1.5434 -2.3210 2.4490
H -1.0631 1.8348 -0.4525
H 0.0562 2.6013 -2.5111
H 2.0631 1.4135 -3.3600
H 3.4074 -1.3620 -1.7219
H 1.8063 -1.3178 -0.0665

Vibrational wavenumbers, cm⁻¹: 45, 69, 108, 155, 184, 234, 287, 300, 363, 406, 434, 473, 501, 507, 539, 549, 603, 686, 695, 765, 808, 819, 900, 908, 917, 991, 1015, 1026, 1085, 1092, 1103, 1144, 1181, 1202, 1250, 1288, 1330, 1350, 1359, 1412, 1447, 1484, 1506, 1528, 1550, 1648, 1658, 1720, 3075, 3149, 3184, 3190, 3203, 3214, 3646, 3793, 3839
Zero-point energy: 4.520 eV
Entropy at 298.15 K (vibrations below 60 cm^-1 counted as 60): 430.0 J/(mol K)
Rotational constants (GHz): 2.297, 0.481, 0.413

O=C(NCS)c1cccc(Br)c1, C8H8BrNOS

20
O=C(NCS)c1cccc(Br)c1
O 1.7339 1.3646 0.0656
C 0.9218 0.5610 -0.3601
N 0.8371 0.2561 -1.6883
C 1.6295 1.0095 -2.6241
S 1.0305 2.6970 -2.9482
C -0.0277 -0.1560 0.5451
C -0.2920 0.4163 1.7875
C -1.1668 -0.2065 2.6663
C -1.7775 -1.4082 2.3215
C -1.4958 -1.9738 1.0857
Br -2.3004 -3.6150 0.6106
C -0.6277 -1.3638 0.1911
H -0.0289 -0.1315 -2.0202
H 2.6447 1.0665 -2.2475
H 1.6285 0.4988 -3.5825
H 1.3298 3.1529 -1.7264
H 0.1988 1.3435 2.0436
H -1.3776 0.2397 3.6275
H -2.4562 -1.9021 3.0006
H -0.4041 -1.8491 -0.7479

Vibrational wavenumbers, cm⁻¹: 32, 52, 83, 104, 145, 187, 245, 276, 305, 333, 339, 421, 432, 460, 513, 547, 658, 687, 692, 722, 756, 788, 822, 876, 908, 944, 1006, 1014, 1040, 1071, 1096, 1118, 1171, 1184, 1265, 1298, 1316, 1335, 1344, 1444, 1465, 1504, 1544, 1615, 1643, 1734, 2706, 3104, 3171, 3196, 3202, 3214, 3220, 3634
Zero-point energy: 3.966 eV
Entropy at 298.15 K (vibrations below 60 cm^-1 counted as 60): 462.0 J/(mol K)
Rotational constants (GHz): 1.219, 0.235, 0.205

O=C(NCS)c1cccc(Cl)c1, C8H8ClNOS

20
O=C(NCS)c1cccc(Cl)c1
O 0.2336 1.6058 1.4855
C -0.2479 0.6612 0.8836
N -1.5354 0.2559 1.0906
C -2.3846 1.0542 1.9347
S -2.9708 2.6046 1.1831
C 0.5418 -0.1270 -0.1111
C 1.6586 0.4831 -0.6779
C 2.4266 -0.2034 -1.6077
C 2.0978 -1.5051 -1.9709
C 0.9906 -2.1069 -1.3889
Cl 0.5836 -3.7340 -1.8144
C 0.2062 -1.4333 -0.4631
H -1.9756 -0.2819 0.3644
H -3.2754 0.4852 2.1844
H -1.8406 1.2902 2.8423
H -1.7673 3.1891 1.1886
H 1.9074 1.4892 -0.3750
H 3.2884 0.2711 -2.0538
H 2.6908 -2.0523 -2.6883
H -0.6277 -1.9457 -0.0058

Vibrational wavenumbers, cm⁻¹: 35, 52, 87, 117, 155, 201, 262, 289, 334, 337, 401, 423, 440, 469, 515, 554, 664, 688, 693, 736, 759, 799, 823, 884, 907, 942, 1005, 1016, 1042, 1072, 1102, 1122, 1175, 1182, 1266, 1298, 1317, 1336, 1344, 1448, 1465, 1506, 1545, 1621, 1645, 1734, 2706, 3103, 3171, 3198, 3204, 3214, 3221, 3634
Zero-point energy: 3.983 eV
Entropy at 298.15 K (vibrations below 60 cm^-1 counted as 60): 450.8 J/(mol K)
Rotational constants (GHz): 1.476, 0.316, 0.275

O=C(NCS)c1cccc([N+](=O)[O-])c1, C8H8N2O3S

22
O=C(NCS)c1cccc([N+](=O)[O-])c1
O -0.5119 2.4813 0.3938
C -0.5234 1.2747 0.5690
N -1.1514 0.7050 1.6361
C -1.6955 1.5623 2.6576
S -0.4591 2.3133 3.7607
C 0.1425 0.3398 -0.3911
C 1.1034 0.8756 -1.2485
C 1.7593 0.0656 -2.1657
C 1.4560 -1.2885 -2.2482
C 0.4905 -1.7968 -1.3950
N 0.1494 -3.2239 -1.4779
O -0.6824 -3.6523 -0.6912
O 0.7198 -3.8927 -2.3254
C -0.1747 -1.0128 -0.4662
H -0.8750 -0.2230 1.9057
H -2.2600 2.3528 2.1760
H -2.3566 0.9817 3.2937
H 0.0396 3.1292 2.8250
H 1.3171 1.9322 -1.1805
H 2.5069 0.4867 -2.8214
H 1.9431 -1.9428 -2.9534
H -0.9375 -1.4673 0.1470

Vibrational wavenumbers, cm⁻¹: 33, 42, 58, 85, 112, 151, 191, 249, 271, 332, 335, 374, 422, 428, 448, 499, 519, 560, 660, 679, 692, 724, 733, 775, 790, 837, 854, 913, 936, 969, 1017, 1018, 1043, 1072, 1106, 1118, 1176, 1183, 1269, 1304, 1320, 1341, 1351, 1386, 1463, 1466, 1510, 1549, 1594, 1630, 1669, 1735, 2706, 3105, 3172, 3204, 3218, 3224, 3237, 3634
Zero-point energy: 4.308 eV
Entropy at 298.15 K (vibrations below 60 cm^-1 counted as 60): 479.0 J/(mol K)
Rotational constants (GHz): 1.279, 0.283, 0.244